Bond strengths of O=P(O)(O)C1CCCC1c1ccccc1, computed (gas phase, 298.15 K, from a machine-learned potential, ±3 kJ/mol):

bond,radicals formed,bond dissociation enthalpy (kJ/mol)
O-P,O=[P](O)C1CCCC1c1ccccc1 + [OH] (hydroxyl radical),506
O-H,[O]P(=O)(O)C1CCCC1c1ccccc1 + [H] (hydrogen atom),481
C-H,O=P(O)(O)C1CCCC1c1cc[c]cc1 + [H] (hydrogen atom),473
C-H,O=P(O)(O)C1CCCC1c1c[c]ccc1 + [H] (hydrogen atom),471
C-H,O=P(O)(O)C1CCCC1c1[c]cccc1 + [H] (hydrogen atom),471
C-C,O=P(O)(O)C1[CH]CCC1 + [c]1ccccc1 (phenyl radical),416
C-H,O=P(O)(O)C1CC[CH]C1c1ccccc1 + [H] (hydrogen atom),404
C-H,O=P(O)(O)C1C[CH]CC1c1ccccc1 + [H] (hydrogen atom),403
C-H,O=P(O)(O)C1[CH]CCC1c1ccccc1 + [H] (hydrogen atom),401
C-H,O=P(O)(O)[C]1CCCC1c1ccccc1 + [H] (hydrogen atom),391
C-P,O=[P](O)O + [CH]1CCCC1c1ccccc1,374
C-H,O=P(O)(O)C1CCC[C]1c1ccccc1 + [H] (hydrogen atom),351